# Calculated reaction energies (isolated molecules, 298.15 K, ±0.5 to 1 kcal/mol)

reaction: type; reaction enthalpy (kcal/mol); Gibbs energy of reaction (kcal/mol)
- CSCC=CC(=O)CC(C)C + C#N (hydrogen cyanide) -> CSCC=CC(O)(C#N)CC(C)C: addition of hydrogen cyanide to the carbonyl group; -7.0; 4.8
- CSCC=CC(=O)CC(C)C + C (methane) -> CCC (propane) + CCC(=O)C=CCSC: exchange of groups with methane; 4.2; 1.9
- CSCC=CC(=O)CC(C)C + NO (hydroxylamine) -> CSCC=CC(CC(C)C)=NO + O (water): oxime formation; -12.5; -10.4
- CSCC=CC(=O)CC(C)C + O (water) -> CSCC=CC(O)(O)CC(C)C: hydration of the carbonyl group; -1.4; 10.4
- CS(=O)(=O)COC(=O)C(O)c1ccccc1 + ClCl (chlorine) -> CS(=O)(=O)COC(=O)C(O)(Cl)c1ccccc1 + Cl (hydrogen chloride): chlorination of a saturated carbon; -27.9; -27.5
- CS(=O)(=O)COC(=O)C(O)c1ccccc1 + O[N+](=O)[O-] (nitric acid) -> CS(=O)(=O)COC(=O)C(O)c1ccccc1[N+](=O)[O-] + O (water): nitration of the aromatic ring with nitric acid; -25.9; -24.2
- CS(=O)(=O)COC(=O)C(O)c1ccccc1 + O[N+](=O)[O-] (nitric acid) -> CS(=O)(=O)COC(=O)C(O)c1ccc([N+](=O)[O-])cc1 + O (water): nitration of the aromatic ring with nitric acid; -27.7; -26.5
- CS(=O)(=O)COC(=O)C(O)c1ccccc1 + C (methane) -> CC(O)c1ccccc1 + CS(=O)(=O)COC=O: exchange of groups with methane; 10.0; 6.6
- Oc1cncnn1 + O[N+](=O)[O-] (nitric acid) -> O=[N+]([O-])c1ncc(O)nn1 + O (water): nitration of the aromatic ring with nitric acid; -21.0; -19.8
- Oc1cncnn1 + O[N+](=O)[O-] (nitric acid) -> O=[N+]([O-])c1ncnnc1O + O (water): nitration of the aromatic ring with nitric acid; -22.4; -20.9
- Oc1cncnn1 + ClCl (chlorine) -> Oc1nncnc1Cl + Cl (hydrogen chloride): chlorination of the aromatic ring; -28.8; -28.3
- Oc1cncnn1 + ClCl (chlorine) -> Oc1cnc(Cl)nn1 + Cl (hydrogen chloride): chlorination of the aromatic ring; -27.3; -26.8
- CC(C[N+](=O)[O-])S(C)(=O)=O + ClCl (chlorine) -> CS(=O)(=O)C(CCl)C[N+](=O)[O-] + Cl (hydrogen chloride): chlorination of a saturated carbon; -25.5; -24.9
- CC(C[N+](=O)[O-])S(C)(=O)=O + C (methane) -> CC(C)S(C)(=O)=O + C[N+](=O)[O-] (nitromethane): exchange of groups with methane; 1.8; -1.3
- CC(C[N+](=O)[O-])S(C)(=O)=O + 3 [H][H] (hydrogen) -> CC(CN)S(C)(=O)=O + 2 O (water): reduction of the nitro group with hydrogen; -105.6; -102.2
- CC(C[N+](=O)[O-])S(C)(=O)=O + ClCl (chlorine) -> CC(Cl)(C[N+](=O)[O-])S(C)(=O)=O + Cl (hydrogen chloride): chlorination of a saturated carbon; -24.5; -23.7
- C#CCC1C(=O)OCC1c1cccs1 + O[N+](=O)[O-] (nitric acid) -> C#CCC1C(=O)OCC1c1cc([N+](=O)[O-])cs1 + O (water): nitration of the aromatic ring with nitric acid; -28.0; -26.4
- C#CCC1C(=O)OCC1c1cccs1 + ClCl (chlorine) -> C#CCC1C(=O)OCC1c1ccc(Cl)s1 + Cl (hydrogen chloride): chlorination of the aromatic ring; -25.1; -24.6
- C#CCC1C(=O)OCC1c1cccs1 + O[N+](=O)[O-] (nitric acid) -> C#CCC1C(=O)OCC1c1sccc1[N+](=O)[O-] + O (water): nitration of the aromatic ring with nitric acid; -27.7; -25.8
- C#CCC1C(=O)OCC1c1cccs1 + C (methane) -> C#CC (propyne) + CC1C(=O)OCC1c1cccs1: exchange of groups with methane; 1.8; 0.2
- CC#CC1C=CC=C1 + [H][H] (hydrogen) -> CC#CC1C=CCC1: hydrogenation of the C=C bond; -26.0; -17.3
- CC#CC1C=CC=C1 + Br (hydrogen bromide) -> CC#CC1C=CC(Br)C1: addition of hydrogen bromide to the C=C bond; -15.6; -4.8
- CC#CC1C=CC=C1 + ClCl (chlorine) -> ClCC#CC1C=CC=C1 + Cl (hydrogen chloride): chlorination of a saturated carbon; -24.4; -23.5
- CC#CC1C=CC=C1 + O (water) -> CC#CC1C=CCC1O: addition of water to the C=C bond; -8.7; 2.8
- COCC(CC(=O)O)N=O + C (methane) -> CC(CC(=O)O)N=O + COC (dimethyl ether): exchange of groups with methane; 3.9; 2.5
- COCC(CC(=O)O)N=O + CN (methylamine) -> CNC(=O)CC(COC)N=O + O (water): condensation of the acid with methylamine; -7.4; -6.0
- COCC(CC(=O)O)N=O + CO (methanol) -> COCC(CC(=O)OC)N=O + O (water): esterification with methanol; -6.4; -4.7
- COCC(CC(=O)O)N=O + ClCl (chlorine) -> O=NC(COCCl)CC(=O)O + Cl (hydrogen chloride): chlorination of a saturated carbon; -32.8; -31.5
- Cc1ccc([N+](=O)[O-])nc1 + ClCl (chlorine) -> O=[N+]([O-])c1ccc(CCl)cn1 + Cl (hydrogen chloride): chlorination of a saturated carbon; -25.4; -24.5
- Cc1ccc([N+](=O)[O-])nc1 + O[N+](=O)[O-] (nitric acid) -> Cc1cnc([N+](=O)[O-])c([N+](=O)[O-])c1 + O (water): nitration of the aromatic ring with nitric acid; -19.2; -17.7
- Cc1ccc([N+](=O)[O-])nc1 + O[N+](=O)[O-] (nitric acid) -> Cc1ccc([N+](=O)[O-])nc1[N+](=O)[O-] + O (water): nitration of the aromatic ring with nitric acid; -24.7; -22.7
- Cc1ccc([N+](=O)[O-])nc1 + 3 [H][H] (hydrogen) -> Cc1ccc(N)nc1 + 2 O (water): reduction of the nitro group with hydrogen; -116.4; -112.8
- Nc1ccc(C(F)Cc2ccccc2)cc1 + ClCl (chlorine) -> Nc1ccc(C(F)Cc2ccccc2Cl)cc1 + Cl (hydrogen chloride): chlorination of the aromatic ring; -30.0; -29.1
- Nc1ccc(C(F)Cc2ccccc2)cc1 + ClCl (chlorine) -> Nc1ccc(C(F)(Cl)Cc2ccccc2)cc1 + Cl (hydrogen chloride): chlorination of a saturated carbon; -31.6; -30.5
- Nc1ccc(C(F)Cc2ccccc2)cc1 + O[N+](=O)[O-] (nitric acid) -> Nc1ccc(C(F)Cc2ccc([N+](=O)[O-])cc2)cc1 + O (water): nitration of the aromatic ring with nitric acid; -31.0; -29.4
- Nc1ccc(C(F)Cc2ccccc2)cc1 + O[N+](=O)[O-] (nitric acid) -> Nc1ccc(C(F)Cc2cccc([N+](=O)[O-])c2)cc1 + O (water): nitration of the aromatic ring with nitric acid; -31.3; -29.3
- O=CC1(C(=O)C2CCCC2)CCOC1 + NO (hydroxylamine) -> O=C(C1CCCC1)C1(C=NO)CCOC1 + O (water): oxime formation; -12.1; -10.7
- O=CC1(C(=O)C2CCCC2)CCOC1 + ClCl (chlorine) -> O=CC1(C(=O)C2CCCC2)CCOC1Cl + Cl (hydrogen chloride): chlorination of a saturated carbon; -33.6; -33.0
- O=CC1(C(=O)C2CCCC2)CCOC1 + [H][H] (hydrogen) -> O=C(C1CCCC1)C1(CO)CCOC1: hydrogenation of the C=O bond; -20.8; -11.5
- O=CC1(C(=O)C2CCCC2)CCOC1 + C#N (hydrogen cyanide) -> N#CC(O)(C1CCCC1)C1(C=O)CCOC1: addition of hydrogen cyanide to the carbonyl group; -11.3; 1.0
- NCN=CC=CBr + [H][H] (hydrogen) -> NCN=CCCBr: hydrogenation of the C=C bond; -27.7; -19.0
- NCN=CC=CBr + C (methane) -> C=NCN + CC=CBr: exchange of groups with methane; 9.4; 7.3
- NCN=CC=CBr + Cl (hydrogen chloride) -> NCN=CC=CCl + Br (hydrogen bromide): exchange of bromine for chlorine; 1.1; 1.1
- NCN=CC=CBr + C=CC=C (1,3-butadiene) -> NCN=CC1CC=CCC1Br: Diels-Alder reaction with 1,3-butadiene; -40.2; -25.0
- N#Cc1cc[nH]n1 + O[N+](=O)[O-] (nitric acid) -> N#Cc1cc([N+](=O)[O-])[nH]n1 + O (water): nitration of the aromatic ring with nitric acid; -23.2; -21.9
- N#Cc1cc[nH]n1 + O (water) -> NC(=O)c1cc[nH]n1: addition of water to the C≡N bond; -22.3; -11.4
- N#Cc1cc[nH]n1 + O[N+](=O)[O-] (nitric acid) -> N#Cc1n[nH]cc1[N+](=O)[O-] + O (water): nitration of the aromatic ring with nitric acid; -22.2; -21.0